**Heats of reaction (computed, gas phase, 298.15 K, machine-learned potential, ±0.6 kcal/mol)**

reaction	reaction enthalpy (kcal/mol)	ΔG (kcal/mol)
CCN1CC(F)CC1Cl + Cl ⇌ CCN1CCC(F)C1 + ClCl	36.4	36.0
CC + CN1CCC(F)C1 ⇌ CCN1CCC(F)C1 + C	-4.1	-3.2
CCN1CCC(F)C1Cl + Cl ⇌ CCN1CCC(F)C1 + ClCl	36.0	35.8
COc1ncc(Cl)c(O)n1 + Cl ⇌ COc1nccc(O)n1 + ClCl	25.3	24.9
Oc1ccnc(OCCl)n1 + Cl ⇌ COc1nccc(O)n1 + ClCl	28.9	28.3
COc1nc(O)cc(Cl)n1 + Cl ⇌ COc1nccc(O)n1 + ClCl	30.5	30.0
COc1ncc([N+](=O)[O-])c(O)n1 + O ⇌ COc1nccc(O)n1 + O[N+](=O)[O-]	27.5	25.7
CS(=O)c1c[nH]c(S)n1 + O ⇌ CSc1c[nH]c(S)n1 + OO	50.5	48.6
CSc1nc(S)[nH]c1[N+](=O)[O-] + O ⇌ CSc1c[nH]c(S)n1 + O[N+](=O)[O-]	30.1	27.7
CSc1nc(S)[nH]c1Cl + Cl ⇌ CSc1c[nH]c(S)n1 + ClCl	25.1	24.7
Sc1nc(SCCl)c[nH]1 + Cl ⇌ CSc1c[nH]c(S)n1 + ClCl	27.7	26.6
COc1nc(N)sc1Cl + Cl ⇌ COc1csc(N)n1 + ClCl	23.6	23.9
COc1nc(N)sc1[N+](=O)[O-] + O ⇌ COc1csc(N)n1 + O[N+](=O)[O-]	26.8	25.8
Nc1nc(OCCl)cs1 + Cl ⇌ COc1csc(N)n1 + ClCl	30.7	30.3